## Bond lengths and angles (calculated, gas phase, atoms numbered as in the SMILES, hydrogens last)

### Cc1c(F)c(C(=O)O)nc(CS(C)(=O)=O)c1S

bond,length (Å)
C1-C2,1.497
C2:C3,1.391
C3-F4,1.326
C3:C5,1.388
C5-C6,1.505
C6=O7,1.197
C6-O8,1.339
C5:N9,1.336
N9:C10,1.331
C10-C11,1.497
C11-S12,1.788
S12-C13,1.762
S12=O14,1.431
S12=O15,1.440
C10:C16,1.406
C16-S17,1.764
C16:C2,1.401

angle,value (degrees)
C1-C2-C3,120.7
C1-C2-C16,122.3
C3-C2-C16,117.0
C2-C3-F4,118.4
C2-C3-C5,121.2
F4-C3-C5,120.4
C3-C5-C6,123.8
C3-C5-N9,120.6
C6-C5-N9,115.6
C5-C6-O7,124.2
C5-C6-O8,112.9
O7-C6-O8,122.8
C5-N9-C10,120.4
N9-C10-C11,115.1

### Cc1c(F)c([C@@H](C)C2CCCC2)cc(C(F)F)c1C(N)=O

bond,length (Å)
C1-C2,1.502
C2:C3,1.390
C3-F4,1.348
C3:C5,1.389
C5-C6,1.511
C6-C7,1.528
C6-C8,1.531
C8-C9,1.529
C9-C10,1.526
C10-C11,1.536
C11-C12,1.547
C5:C13,1.391
C13:C14,1.389
C14-C15,1.500
C15-F16,1.354
C15-F17,1.375
C14:C18,1.398
C18-C19,1.504
C19-N20,1.357
C19=O21,1.217
C18:C2,1.399
C12-C8,1.541

angle,value (degrees)
C1-C2-C3,120.4
C1-C2-C18,122.7
C3-C2-C18,116.9
C2-C3-F4,117.3
C2-C3-C5,124.7
F4-C3-C5,117.9
C3-C5-C6,122.0
C3-C5-C13,116.5
C6-C5-C13,121.5
C5-C6-C7,111.2
C5-C6-C8,109.9
C7-C6-C8,112.1
C6-C8-C9,114.8
C6-C8-C12,113.5

### Cc1c(F)c(CN)cc2nncc(CCC(=O)c3ncncn3)c12

bond,length (Å)
C1-C2,1.505
C2:C3,1.369
C3-F4,1.346
C3:C5,1.415
C5-C6,1.504
C6-N7,1.455
C5:C8,1.363
C8:C9,1.418
C9:N10,1.361
N10:N11,1.302
N11:C12,1.348
C12:C13,1.380
C13-C14,1.507
C14-C15,1.547
C15-C16,1.511
C16=O17,1.208
C16-C18,1.522
C18:N19,1.333
N19:C20,1.330
C20:N21,1.334
N21:C22,1.329
C22:N23,1.335
C13:C24,1.419
C24:C2,1.436
C24:C9,1.425
N23:C18,1.332

angle,value (degrees)
C1-C2-C3,118.4
C1-C2-C24,125.2
C3-C2-C24,116.3
C2-C3-F4,118.7
C2-C3-C5,126.2
F4-C3-C5,115.0
C3-C5-C6,118.9
C3-C5-C8,117.2
C6-C5-C8,123.9
C5-C6-N7,111.6
C5-C8-C9,120.3
C8-C9-N10,114.6
C8-C9-C24,121.2
N10-C9-C24,124.2

### Cc1c(F)cc(CCO)c2c1[C@@H](N(C)C)CCC2

bond,length (Å)
C1-C2,1.504
C2:C3,1.387
C3-F4,1.350
C3:C5,1.381
C5:C6,1.394
C6-C7,1.506
C7-C8,1.526
C8-O9,1.416
C6:C10,1.403
C10:C11,1.402
C11-C12,1.514
C12-N13,1.469
N13-C14,1.454
N13-C15,1.453
C12-C16,1.530
C16-C17,1.532
C17-C18,1.541
C11:C2,1.403
C18-C10,1.508

angle,value (degrees)
C1-C2-C3,120.2
C1-C2-C11,123.4
C3-C2-C11,116.4
C2-C3-F4,119.0
C2-C3-C5,123.4
F4-C3-C5,117.6
C3-C5-C6,119.7
C5-C6-C7,118.5
C5-C6-C10,118.9
C7-C6-C10,122.6
C6-C7-C8,111.8
C7-C8-O9,112.2
C6-C10-C11,119.9
C6-C10-C18,122.4